# Deprotonation enthalpies, computed (gas phase, 298.15 K, from a machine-learned potential, ±0.5 kcal/mol)

## NC(=O)C1CCCCC1c1ccccc1

ion formed: atom; deprotonation enthalpy (kcal/mol)
- [NH-]C(=O)C1CCCCC1c1ccccc1: N; 357.8
- NC(=O)[C-]1CCCCC1c1ccccc1: C; 372.6

## NC1CCCCC1C(F)(F)F

- [NH-]C1CCCCC1C(F)(F)F: N; 386.8

## NC1CCCCC1C1CC1

- [NH-]C1CCCCC1C1CC1: N; 393.3

## NC1CCCCC1C=O

- NC1CCCC[C-]1C=O: C; 361.2
- [NH-]C1CCCCC1C=O: N; 384.8

## NC1CCCCC1CO

- NC1CCCCC1C[O-]: O; 370.6

## NC1CCCCC1Cc1ccccc1

- [NH-]C1CCCCC1Cc1ccccc1: N; 388.4